Distorted molecules, calculated positions (Å) and forces (eV/Å, ±0.009). Atoms in the order of the SMILES, hydrogens last

# CO[C@@H]1C(=O)OC[C@@H]1O

Energy above the relaxed shape: 1.262 eV

Positions:
C1 -0.742 -1.241 -2.010
O2 0.212 -0.784 -1.181
C3 -0.150 -0.331 0.018
C4 -0.910 0.959 0.021
O5 -1.704 1.452 -0.782
O6 -0.658 1.718 1.146
C7 0.407 0.973 1.881
C8 0.991 0.024 1.016
O9 1.971 0.775 0.188
H10 -0.218 -1.561 -3.021
H11 -1.169 -2.204 -1.549
H12 -1.510 -0.610 -2.149
H13 -0.802 -1.068 0.565
H14 1.012 1.745 2.272
H15 -0.185 0.562 2.716
H16 1.466 -0.854 1.538
H17 2.014 0.292 -0.692

Forces:
C1 1.130 -5.603 -1.916
O2 3.559 0.831 -0.084
C3 -1.306 -0.376 3.194
C4 -2.641 4.019 -0.653
O5 1.657 -1.957 0.881
O6 1.283 -2.156 -0.880
C7 -3.890 2.374 2.603
C8 2.654 -1.736 -3.880
O9 -0.499 -1.748 -0.500
H10 -1.193 0.836 2.057
H11 0.330 1.006 -0.764
H12 -2.530 2.455 -0.746
H13 0.166 0.311 -0.385
H14 1.125 0.430 0.253
H15 0.685 -0.382 -0.156
H16 -0.449 0.858 -0.643
H17 -0.079 0.837 1.622

Bond to hydrogen, length, relaxed length, force on H away from its neighbour:
C1–H10 1.183 1.084 -2.513
C1–H11 1.150 1.093 -1.271
C1–H12 1.004 1.088 3.583
C3–H13 1.126 1.100 -0.487
C7–H14 1.056 1.086 1.053
C7–H15 1.103 1.089 -0.343
C8–H16 1.126 1.091 -1.156
O9–H17 1.005 0.962 -1.826

# COC[C@@H](O)[C@@H](O)C(F)(F)F

Energy above the relaxed shape: 0.816 eV

Positions:
C1 0.843 2.202 -1.265
O2 0.757 0.854 -0.850
C3 -0.572 0.365 -0.915
C4 -0.593 -1.079 -0.448
O5 0.062 -1.924 -1.368
C6 0.029 -1.309 0.936
O7 1.413 -1.080 0.934
C8 -0.636 -0.510 2.048
F9 -1.972 -0.616 1.976
F10 -0.276 1.053 1.979
F11 -0.264 -0.947 3.249
H12 0.233 2.843 -0.623
H13 0.508 2.306 -2.299
H14 1.884 2.497 -1.190
H15 -0.930 0.396 -1.948
H16 -1.229 0.981 -0.295
H17 -1.634 -1.400 -0.422
H18 1.008 -1.804 -1.235
H19 -0.118 -2.359 1.192
H20 1.546 -0.208 0.536

Forces:
C1 -0.053 0.014 0.025
O2 -0.017 -0.072 -0.035
C3 0.033 0.059 0.040
C4 -0.046 0.024 -0.088
O5 -0.003 -0.033 0.073
C6 0.396 0.745 -0.213
O7 -0.052 -0.110 -0.008
C8 0.032 2.241 0.561
F9 0.927 0.671 0.056
F10 -1.090 -4.544 0.235
F11 -0.088 0.943 -0.799
H12 0.019 -0.021 -0.001
H13 0.001 -0.002 -0.002
H14 0.018 0.008 0.002
H15 0.002 -0.016 -0.009
H16 0.018 0.003 0.027
H17 0.012 0.003 -0.005
H18 0.006 0.012 -0.014
H19 -0.077 0.042 0.132
H20 -0.037 0.032 0.025

Bond to hydrogen, length, relaxed length, force on H away from its neighbour:
C1–H12 1.093 1.093 -0.024
C1–H13 1.092 1.092 0.001
C1–H14 1.085 1.085 0.020
C3–H15 1.094 1.094 0.007
C3–H16 1.093 1.093 0.006
C4–H17 1.090 1.090 -0.012
O5–H18 0.963 0.963 0.005
C6–H19 1.091 1.091 0.001
O7–H20 0.968 0.968 0.013